Geometry (computed, isolated molecules, Å, at the energy minimum):

27
C10H15NS
H -0.19 1.61 -3.39
H 1.56 0.61 0.79
H -2.87 -1.35 1.16
C -1.42 -0.59 -0.22
C 0.57 0.18 0.80
H 2.11 1.21 -2.68
H -0.34 -1.58 4.59
C -0.11 -0.52 4.75
H 2.50 0.29 -1.23
N -1.19 -0.72 2.17
C 0.01 -0.19 2.03
S 0.99 0.08 3.47
C 1.78 0.97 -1.67
H 0.83 -0.69 -3.59
C 0.39 0.34 -1.74
C -0.15 -0.02 -0.36
H 0.42 -0.39 5.69
H 1.15 -1.65 -2.14
H -1.04 0.04 4.76
H -0.51 -1.41 -2.70
H -0.65 2.25 -1.81
H -2.05 -0.77 -1.09
C 0.47 -0.93 -2.59
C -0.57 1.34 -2.40
H 1.77 1.89 -1.09
C -1.89 -0.91 1.03
H -1.57 0.92 -2.53
SMILES: CSc1cc(C(C)(C)C)ccn1

18
C7H6F3NS
C -0.35 0.98 0.19
F -1.58 1.09 3.16
H 3.13 -0.55 -1.72
C -1.14 0.22 1.03
C -2.12 0.88 1.95
H 1.96 -0.63 -3.05
F -3.21 0.13 2.13
H -0.45 2.06 0.15
H 3.29 0.57 -3.10
C 2.59 0.03 -2.46
C -0.04 -1.72 0.21
N 0.74 -1.00 -0.61
F -2.52 2.07 1.49
H 0.11 -2.79 0.18
C -0.99 -1.17 1.05
S 1.60 1.30 -1.66
C 0.59 0.32 -0.62
H -1.60 -1.79 1.69
SMILES: CSc1cc(C(F)(F)F)ccn1

18
C7H9NS
C 0.02 0.50 3.53
S -1.00 1.10 2.17
N 0.80 -0.50 1.02
H 2.19 -1.73 0.14
H -0.39 0.96 4.42
C -0.78 0.54 -0.46
H -0.18 0.97 -3.43
H -0.03 -0.58 3.60
C -0.24 0.30 0.81
H 1.05 0.81 3.39
C 0.88 -0.91 -1.35
H -1.79 0.47 -2.93
C -0.22 -0.07 -1.57
H 1.36 -1.42 -2.17
C -0.74 0.17 -2.95
H -0.65 -0.72 -3.57
H -1.64 1.19 -0.57
C 1.34 -1.09 -0.06
SMILES: CSc1cc(C)ccn1

17
C7H7NOS
H -3.31 0.44 -1.47
H 0.24 -1.21 2.46
H 3.28 1.05 0.46
S 1.84 0.90 -1.45
H -2.18 -1.11 1.83
C 0.58 0.26 -0.41
N 0.92 -0.29 0.75
C -1.41 -0.72 1.19
C -3.16 -0.04 -0.48
C -0.75 0.37 -0.85
C 3.31 0.53 -0.49
O -4.09 -0.45 0.16
C -0.07 -0.77 1.53
H 4.15 0.87 -1.09
H -0.97 0.83 -1.80
C -1.75 -0.13 -0.04
H 3.38 -0.54 -0.31
SMILES: CSc1cc(C=O)ccn1

21
C7H9NO2S2
S 1.21 -0.59 -2.77
H -1.16 -0.92 -1.23
H 2.50 0.62 1.61
N 1.92 0.10 -0.29
H 3.11 0.87 -2.60
C 2.95 -0.17 -2.89
C 1.66 0.29 1.01
H -3.96 0.89 1.72
H 3.54 -0.81 -2.25
C -2.96 0.99 1.31
C 0.42 0.08 1.60
H -2.38 1.69 1.91
O -2.93 -1.48 0.53
H 0.26 0.22 2.65
H 3.21 -0.31 -3.93
S -2.23 -0.61 1.42
C -0.38 -0.56 -0.58
H -3.00 1.30 0.27
C 0.92 -0.32 -1.06
C -0.61 -0.35 0.76
O -2.09 -0.93 2.81
SMILES: CSc1cc(S(C)(=O)=O)ccn1

17
C6H6N2O2S
N 0.63 0.18 1.02
C -0.54 0.35 0.40
H -0.78 0.55 3.31
H -0.23 2.13 2.71
H 2.30 -1.37 -1.47
S -1.86 1.13 1.25
C 1.61 -0.42 0.34
H -1.74 0.06 -1.39
H 2.55 -0.54 0.88
C -0.78 -0.08 -0.91
N 0.06 -1.17 -2.94
C -1.09 1.48 2.83
C 1.49 -0.89 -0.95
O -1.04 -0.98 -3.45
C 0.26 -0.70 -1.56
O 1.00 -1.72 -3.49
H -1.85 1.97 3.43
SMILES: CSc1cc([N+](=O)[O-])ccn1